# Bonds broken and formed, calculated (gas phase, 298.15 K, bond dissociation enthalpies in kcal/mol, from a machine-learned potential, ±0.5 kcal/mol)

CC(=O)CC(C)CC(N)=O + water (O) -> methanol (CO) + CC(=O)CCCC(N)=O
Broken: C-C in CC(=O)CC(C)CC(N)=O 88.0, O-H in water (O) 118.6
Formed: C-O in methanol (CO) 91.8, C-H in CC(=O)CCCC(N)=O 98.4
ΔH = 206.6 - 190.2 = 16.4 kcal/mol

CC(=O)CC(C)CC1CC1 + water (O) -> CC(=O)CC(C)CO + cyclopropane (C1CC1)
Broken: C-C in CC(=O)CC(C)CC1CC1 98.5, O-H in water (O) 118.6
Formed: C-O in CC(=O)CC(C)CO 95.9, C-H in cyclopropane (C1CC1) 108.7
ΔH = 217.1 - 204.6 = 12.5 kcal/mol

CC(=O)CC(C)CCO + hydrogen ([H][H]) -> methanol (CO) + CC(=O)CC(C)C
Broken: C-C in CC(=O)CC(C)CCO 88.7, H-H in hydrogen ([H][H]) 104.1
Formed: C-H in methanol (CO) 96.0, C-H in CC(=O)CC(C)C 101.7
ΔH = 192.8 - 197.7 = -4.9 kcal/mol

CC(=O)CC(C)CCc1ccccc1 + ammonia (N) -> CC(=O)CC(N)CCc1ccccc1 + methane (C)
Broken: C-C in CC(=O)CC(C)CCc1ccccc1 86.8, N-H in ammonia (N) 107.2
Formed: C-N in CC(=O)CC(N)CCc1ccccc1 85.3, C-H in methane (C) 104.7
ΔH = 194.0 - 190.0 = 4.0 kcal/mol

CC(=O)NCC(C)CBr + hydrogen chloride (Cl) -> CC(=O)NCC(Cl)CBr + methane (C)
Broken: C-C in CC(=O)NCC(C)CBr 87.1, Cl-H in hydrogen chloride (Cl) 103.0
Formed: C-Cl in CC(=O)NCC(Cl)CBr 81.1, C-H in methane (C) 104.7
ΔH = 190.1 - 185.8 = 4.3 kcal/mol

CC(=O)NCC(C)CC(C)(C)C + water (O) -> acetic acid (CC(=O)O) + CC(CN)CC(C)(C)C
Broken: C-N in CC(=O)NCC(C)CC(C)(C)C 97.6, O-H in water (O) 118.6
Formed: C-O in acetic acid (CC(=O)O) 109.3, N-H in CC(CN)CC(C)(C)C 99.6
ΔH = 216.2 - 208.9 = 7.3 kcal/mol